## Bond dissociation enthalpy by substituent (calculated, gas phase, 298.15 K, ±3 kJ/mol)

{"substituent": "H", "molecule": "CC(O)Oc1ccccc1", "product": "C[CH]Oc1ccccc1 + [OH]", "bond_dissociation_enthalpy_kj_per_mol": 414.9}
{"substituent": "dihydroxyboryl", "molecule": "OB(O)CC(O)Oc1ccccc1", "product": "OB(O)C[CH]Oc1ccccc1 + [OH]", "bond_dissociation_enthalpy_kj_per_mol": 416.1}
{"substituent": "propargyl", "molecule": "C#CCCC(O)Oc1ccccc1", "product": "C#CCC[CH]Oc1ccccc1 + [OH]", "bond_dissociation_enthalpy_kj_per_mol": 417.6}
{"substituent": "fluoromethyl", "molecule": "OC(CCF)Oc1ccccc1", "product": "[OH] + FCC[CH]Oc1ccccc1", "bond_dissociation_enthalpy_kj_per_mol": 419.5}
{"substituent": "acetyl", "molecule": "CC(=O)CC(O)Oc1ccccc1", "product": "CC(=O)C[CH]Oc1ccccc1 + [OH]", "bond_dissociation_enthalpy_kj_per_mol": 422.6}
{"substituent": "methoxymethyl", "molecule": "COCCC(O)Oc1ccccc1", "product": "COCC[CH]Oc1ccccc1 + [OH]", "bond_dissociation_enthalpy_kj_per_mol": 426.3}

{"substituent": "aminomethyl", "molecule": "NCCNC(=O)c1cccc(C(N)=O)c1", "product": "NCCNC(=O)c1cc[c]c(C(N)=O)c1 + [H]", "bond_dissociation_enthalpy_kj_per_mol": 461.1}
{"substituent": "bromo", "molecule": "NC(=O)c1cccc(C(=O)NCBr)c1", "product": "NC(=O)c1[c]ccc(C(=O)NCBr)c1 + [H]", "bond_dissociation_enthalpy_kj_per_mol": 463.9}
{"substituent": "nitro", "molecule": "NC(=O)c1cccc(C(=O)NC[N+](=O)[O-])c1", "product": "NC(=O)c1[c]ccc(C(=O)NC[N+](=O)[O-])c1 + [H]", "bond_dissociation_enthalpy_kj_per_mol": 464.1}
{"substituent": "methylthio", "molecule": "CSCNC(=O)c1cccc(C(N)=O)c1", "product": "CSCNC(=O)c1cc[c]c(C(N)=O)c1 + [H]", "bond_dissociation_enthalpy_kj_per_mol": 464.3}
{"substituent": "cyclopropyl", "molecule": "NC(=O)c1cccc(C(=O)NCC2CC2)c1", "product": "NC(=O)c1[c]ccc(C(=O)NCC2CC2)c1 + [H]", "bond_dissociation_enthalpy_kj_per_mol": 464.5}
{"substituent": "tert-butyl", "molecule": "CC(C)(C)CNC(=O)c1cccc(C(N)=O)c1", "product": "CC(C)(C)CNC(=O)c1cc[c]c(C(N)=O)c1 + [H]", "bond_dissociation_enthalpy_kj_per_mol": 464.5}
{"substituent": "vinyl", "molecule": "C=CCNC(=O)c1cccc(C(N)=O)c1", "product": "C=CCNC(=O)c1cc[c]c(C(N)=O)c1 + [H]", "bond_dissociation_enthalpy_kj_per_mol": 464.6}
{"substituent": "ethyl", "molecule": "CCCNC(=O)c1cccc(C(N)=O)c1", "product": "CCCNC(=O)c1cc[c]c(C(N)=O)c1 + [H]", "bond_dissociation_enthalpy_kj_per_mol": 464.6}
{"substituent": "dimethylamino", "molecule": "CN(C)CNC(=O)c1cccc(C(N)=O)c1", "product": "CN(C)CNC(=O)c1cc[c]c(C(N)=O)c1 + [H]", "bond_dissociation_enthalpy_kj_per_mol": 464.6}
{"substituent": "methyl", "molecule": "CCNC(=O)c1cccc(C(N)=O)c1", "product": "CCNC(=O)c1cc[c]c(C(N)=O)c1 + [H]", "bond_dissociation_enthalpy_kj_per_mol": 464.6}
{"substituent": "isopropyl", "molecule": "CC(C)CNC(=O)c1cccc(C(N)=O)c1", "product": "CC(C)CNC(=O)c1cc[c]c(C(N)=O)c1 + [H]", "bond_dissociation_enthalpy_kj_per_mol": 464.7}
{"substituent": "H", "molecule": "CNC(=O)c1cccc(C(N)=O)c1", "product": "CNC(=O)c1cc[c]c(C(N)=O)c1 + [H]", "bond_dissociation_enthalpy_kj_per_mol": 464.8}
{"substituent": "amino", "molecule": "NCNC(=O)c1cccc(C(N)=O)c1", "product": "NCNC(=O)c1cc[c]c(C(N)=O)c1 + [H]", "bond_dissociation_enthalpy_kj_per_mol": 464.8}
{"substituent": "acetamido", "molecule": "CC(=O)NCNC(=O)c1cccc(C(N)=O)c1", "product": "CC(=O)NCNC(=O)c1cc[c]c(C(N)=O)c1 + [H]", "bond_dissociation_enthalpy_kj_per_mol": 464.9}
{"substituent": "mercapto", "molecule": "NC(=O)c1cccc(C(=O)NCS)c1", "product": "NC(=O)c1[c]ccc(C(=O)NCS)c1 + [H]", "bond_dissociation_enthalpy_kj_per_mol": 464.9}
{"substituent": "hydroxy", "molecule": "NC(=O)c1cccc(C(=O)NCO)c1", "product": "NC(=O)c1[c]ccc(C(=O)NCO)c1 + [H]", "bond_dissociation_enthalpy_kj_per_mol": 464.9}
{"substituent": "carbamoyl", "molecule": "NC(=O)CNC(=O)c1cccc(C(N)=O)c1", "product": "NC(=O)CNC(=O)c1cc[c]c(C(N)=O)c1 + [H]", "bond_dissociation_enthalpy_kj_per_mol": 464.9}
{"substituent": "chloro", "molecule": "NC(=O)c1cccc(C(=O)NCCl)c1", "product": "NC(=O)c1[c]ccc(C(=O)NCCl)c1 + [H]", "bond_dissociation_enthalpy_kj_per_mol": 464.9}
{"substituent": "trifluoromethyl", "molecule": "NC(=O)c1cccc(C(=O)NCC(F)(F)F)c1", "product": "NC(=O)c1[c]ccc(C(=O)NCC(F)(F)F)c1 + [H]", "bond_dissociation_enthalpy_kj_per_mol": 465.0}
{"substituent": "methoxy", "molecule": "COCNC(=O)c1cccc(C(N)=O)c1", "product": "COCNC(=O)c1cc[c]c(C(N)=O)c1 + [H]", "bond_dissociation_enthalpy_kj_per_mol": 465.0}
{"substituent": "hydroxymethyl", "molecule": "NC(=O)c1cccc(C(=O)NCCO)c1", "product": "NC(=O)c1[c]ccc(C(=O)NCCO)c1 + [H]", "bond_dissociation_enthalpy_kj_per_mol": 465.1}
{"substituent": "cyano", "molecule": "N#CCNC(=O)c1cccc(C(N)=O)c1", "product": "N#CCNC(=O)c1cc[c]c(C(N)=O)c1 + [H]", "bond_dissociation_enthalpy_kj_per_mol": 465.1}
{"substituent": "methylsulfonyl", "molecule": "CS(=O)(=O)CNC(=O)c1cccc(C(N)=O)c1", "product": "CS(=O)(=O)CNC(=O)c1cc[c]c(C(N)=O)c1 + [H]", "bond_dissociation_enthalpy_kj_per_mol": 465.3}
{"substituent": "ethynyl", "molecule": "C#CCNC(=O)c1cccc(C(N)=O)c1", "product": "C#CCNC(=O)c1cc[c]c(C(N)=O)c1 + [H]", "bond_dissociation_enthalpy_kj_per_mol": 465.4}
{"substituent": "carboxy", "molecule": "NC(=O)c1cccc(C(=O)NCC(=O)O)c1", "product": "NC(=O)c1[c]ccc(C(=O)NCC(=O)O)c1 + [H]", "bond_dissociation_enthalpy_kj_per_mol": 466.1}
{"substituent": "acetoxy", "molecule": "CC(=O)OCNC(=O)c1cccc(C(N)=O)c1", "product": "CC(=O)OCNC(=O)c1cc[c]c(C(N)=O)c1 + [H]", "bond_dissociation_enthalpy_kj_per_mol": 466.5}
{"substituent": "acetyl", "molecule": "CC(=O)CNC(=O)c1cccc(C(N)=O)c1", "product": "CC(=O)CNC(=O)c1cc[c]c(C(N)=O)c1 + [H]", "bond_dissociation_enthalpy_kj_per_mol": 466.8}
{"substituent": "methoxycarbonyl", "molecule": "COC(=O)CNC(=O)c1cccc(C(N)=O)c1", "product": "COC(=O)CNC(=O)c1cc[c]c(C(N)=O)c1 + [H]", "bond_dissociation_enthalpy_kj_per_mol": 470.4}
{"substituent": "fluoro", "molecule": "NC(=O)c1cccc(C(=O)NCF)c1", "product": "NC(=O)c1[c]ccc(C(=O)NCF)c1 + [H]", "bond_dissociation_enthalpy_kj_per_mol": 471.5}
{"substituent": "formyl", "molecule": "NC(=O)c1cccc(C(=O)NCC=O)c1", "product": "NC(=O)c1[c]ccc(C(=O)NCC=O)c1 + [H]", "bond_dissociation_enthalpy_kj_per_mol": 471.9}

{"substituent": "H", "molecule": "CSSCc1ccc(Cl)cc1", "product": "CS[S] + [CH2]c1ccc(Cl)cc1", "bond_dissociation_enthalpy_kj_per_mol": 201.8}
{"substituent": "propynyl", "molecule": "CC#CCSSCc1ccc(Cl)cc1", "product": "CC#CCS[S] + [CH2]c1ccc(Cl)cc1", "bond_dissociation_enthalpy_kj_per_mol": 203.7}
{"substituent": "2-oxopropyl", "molecule": "CC(=O)CCSSCc1ccc(Cl)cc1", "product": "CC(=O)CCS[S] + [CH2]c1ccc(Cl)cc1", "bond_dissociation_enthalpy_kj_per_mol": 205.6}
{"substituent": "2-furyl", "molecule": "Clc1ccc(CSSCc2ccco2)cc1", "product": "[CH2]c1ccc(Cl)cc1 + [S]SCc1ccco1", "bond_dissociation_enthalpy_kj_per_mol": 208.0}
{"substituent": "2-thienyl", "molecule": "Clc1ccc(CSSCc2cccs2)cc1", "product": "[CH2]c1ccc(Cl)cc1 + [S]SCc1cccs1", "bond_dissociation_enthalpy_kj_per_mol": 208.5}
{"substituent": "methylsulfonyl", "molecule": "CS(=O)(=O)CSSCc1ccc(Cl)cc1", "product": "CS(=O)(=O)CS[S] + [CH2]c1ccc(Cl)cc1", "bond_dissociation_enthalpy_kj_per_mol": 216.5}
{"substituent": "phenoxy", "molecule": "Clc1ccc(CSSCOc2ccccc2)cc1", "product": "[CH2]c1ccc(Cl)cc1 + [S]SCOc1ccccc1", "bond_dissociation_enthalpy_kj_per_mol": 218.1}